A distorted molecule: computed positions (pm), relaxed positions (pm), forces (nN, ±0.014) and work on the way back, half of force times distance (zJ); atoms in the order of the SMILES, hydrogens last

COCSCc1cccs1:

atom x y z x0 y0 z0 Fx Fy Fz work
C1 -11.9 -109.4 -326.0 -10.9 -113.5 -329.2 2.512 -2.903 -0.140 7
O2 0.4 -16.3 -221.0 8.8 -15.3 -229.3 11.545 -0.458 -8.127 82
C3 -93.1 -8.4 -139.4 -99.4 -4.1 -141.4 -10.785 5.613 4.176 42
S4 -121.6 -137.0 -30.6 -119.9 -144.3 -28.7 0.408 -3.433 3.050 16
C5 39.4 -127.4 62.0 36.3 -127.8 63.0 -1.332 0.161 -0.298 2
C6 50.0 2.6 138.0 48.8 0.1 138.7 -2.375 -3.314 1.111 6
C7 -26.0 35.9 248.8 -22.0 41.3 248.5 9.573 8.113 -4.648 42
C8 20.3 167.6 291.6 15.6 170.7 293.3 -4.841 0.341 5.180 16
C9 116.4 227.3 220.8 114.2 226.0 216.3 -0.728 -4.181 -2.334 9
S10 156.1 122.5 92.6 160.9 120.8 89.8 2.325 0.670 -1.710 7
H11 81.8 -109.8 -394.7 76.2 -110.5 -393.8 -2.706 0.775 2.156 8
H12 -18.1 -213.7 -281.9 -21.1 -212.9 -285.3 -0.129 1.714 -0.892 2
H13 -102.4 -89.1 -381.2 -100.5 -91.1 -387.8 -0.428 0.125 -0.590 1
H14 -189.6 3.2 -196.8 -194.5 3.8 -195.1 -0.023 -0.285 1.074 1
H15 -87.4 87.8 -81.7 -82.8 85.9 -82.8 0.431 -1.134 -0.551 2
H16 39.2 -217.9 123.0 37.5 -212.9 130.9 -0.073 0.609 0.523 4
H17 119.2 -141.8 -8.8 118.6 -139.8 -7.2 0.488 0.315 -0.578 0
H18 -97.2 -11.6 292.8 -98.9 -18.9 294.5 -6.676 -5.028 3.919 27
H19 -28.1 221.6 380.4 -28.2 220.5 378.4 1.256 -1.540 -2.125 3
H20 165.0 316.3 223.9 161.4 322.1 227.4 1.559 3.839 0.805 10

Sum of the work: 288 zJ. Energy above the relaxed shape: 269 zJ